Calculated bonds broken and formed (isolated molecules, 298.15 K, bond dissociation enthalpies in kcal/mol, ±0.5 kcal/mol)

COc1ncc(N)cn1 + Br -> Nc1cnc(Br)nc1 + CO; broken C-O in COc1ncc(N)cn1 106.2, Br-H in Br 87.2; formed C-Br in Nc1cnc(Br)nc1 78.5, O-H in CO 104.7; ΔH 193.4 - 183.2 = 10.2 kcal/mol

C#CCC=NCC(=C)C + N -> C#CCC=NN + C=C(C)C; broken N-C in C#CCC=NCC(=C)C 62.7, N-H in N 107.2; formed N-N in C#CCC=NN 62.6, C-H in C=C(C)C 89.0; ΔH 169.9 - 151.6 = 18.3 kcal/mol

C#CCNC(=O)NCO + S -> O=C(NCO)NCS + C#C; broken C-C in C#CCNC(=O)NCO 116.4, S-H in S 90.9; formed C-S in O=C(NCO)NCS 69.8, C-H in C#C 133.2; ΔH 207.3 - 203.0 = 4.3 kcal/mol

O=[N+]([O-])CC=NCCO + F -> OCF + CN=CC[N+](=O)[O-]; broken C-C in O=[N+]([O-])CC=NCCO 76.0, F-H in F 136.3; formed C-F in OCF 116.6, C-H in CN=CC[N+](=O)[O-] 88.7; ΔH 212.3 - 205.3 = 7.0 kcal/mol